Acidities (computed, isolated molecules, 298.15 K, machine-learned potential, ±0.4 kcal/mol)

CC(=O)CC1CS1:

ion formed: atom | deprotonation enthalpy (kcal/mol)
- [CH2-]C(=O)CC1CS1: C | 360.3

CC(=O)OC1CS1:

- [CH2-]C(=O)OC1CS1: C | 361.7

COC(=O)C1CS1:

- COC(=O)[C-]1CS1: C | 372.6